Calculated bond dissociation enthalpies of CSc1cc(Cc2ccccc2)cc(N(C)C)c1 (isolated molecules, 298.15 K, from a machine-learned potential, ±0.7 kcal/mol):

| bond | radicals formed | bond dissociation enthalpy (kcal/mol) |
| --- | --- | --- |
| C-S | [CH3] + CN(C)c1cc([S])cc(Cc2ccccc2)c1 | 66.8 |
| C-N | C[N]c1cc(Cc2ccccc2)cc(SC)c1 + [CH3] | 70.1 |
| C-H | CSc1cc([CH]c2ccccc2)cc(N(C)C)c1 + [H] | 83.3 |
| C-S | C[S] + CN(C)c1c[c]cc(Cc2ccccc2)c1 | 86.3 |
| C-H | [CH2]N(C)c1cc(Cc2ccccc2)cc(SC)c1 + [H] | 90.1 |
| C-C | CSc1c[c]cc(N(C)C)c1 + [CH2]c1ccccc1 | 90.6 |
| C-C | [CH2]c1cc(SC)cc(N(C)C)c1 + [c]1ccccc1 | 91.3 |
| C-H | [CH2]Sc1cc(Cc2ccccc2)cc(N(C)C)c1 + [H] | 93.6 |
| C-N | CSc1c[c]cc(Cc2ccccc2)c1 + C[N]C | 94.6 |
| C-H | CSc1cc(Cc2ccccc2)[c]c(N(C)C)c1 + [H] | 111.8 |
| C-H | CSc1[c]c(N(C)C)cc(Cc2ccccc2)c1 + [H] | 112.2 |
| C-H | CSc1cc(Cc2c[c]ccc2)cc(N(C)C)c1 + [H] | 112.4 |
| C-H | CSc1cc(Cc2cc[c]cc2)cc(N(C)C)c1 + [H] | 112.8 |
| C-H | CSc1cc(Cc2[c]cccc2)cc(N(C)C)c1 + [H] | 112.9 |
| C-H | CSc1[c]c(Cc2ccccc2)cc(N(C)C)c1 + [H] | 113.4 |